Heats of reaction, computed (isolated molecules, 298.15 K, from a machine-learned potential, ±0.8 kcal/mol)

| reaction | type | ΔH (kcal/mol) |
| --- | --- | --- |
| CN(Cc1ccccc1)C(=O)CCO + O[N+](=O)[O-] → CN(Cc1ccc([N+](=O)[O-])cc1)C(=O)CCO + O | nitration of the aromatic ring with nitric acid | -30.4 |
| CN(Cc1ccccc1)C(=O)CCO → CN(Cc1ccccc1)C(=O)CC=O + [H][H] | loss of hydrogen from the alcohol | 21.2 |
| CN(Cc1ccccc1)C(=O)CCO → C=CC(=O)N(C)Cc1ccccc1 + O | loss of water | 12.5 |
| CN(Cc1ccccc1)C(=O)CCO + ClCl → CN(C(=O)CCO)C(Cl)c1ccccc1 + Cl | chlorination of a saturated carbon | -29.7 |